## Conformers, computed (isolated molecules, atoms numbered as in the SMILES, hydrogens last, from a machine-learned potential, ±0.4 kJ/mol)

### C=C[C@H]1CC[C@@](F)(C[C@@](c2ccccc2)(C(F)F)C2CCCC2)C1

conformer,shape,relative energy (kJ/mol)
1,C1-C2-C3-C4 -123°; C5-C6-C8-C9 -57°; C6-C8-C9-C10 65°; C8-C9-C10-C11 -116°; C8-C9-C16-F17 -43°,0.0
2,C1-C2-C3-C4 6°; C5-C6-C8-C9 -68°; C6-C8-C9-C10 60°; C8-C9-C10-C11 -111°; C8-C9-C16-F17 77°,2.3
3,C1-C2-C3-C4 7°; C5-C6-C8-C9 175°; C6-C8-C9-C10 -73°; C8-C9-C10-C11 -32°; C8-C9-C16-F17 -83°,3.4
4,C1-C2-C3-C4 -121°; C5-C6-C8-C9 169°; C6-C8-C9-C10 -66°; C8-C9-C10-C11 -41°; C8-C9-C16-F17 50°,3.7
5,C1-C2-C3-C4 -113°; C5-C6-C8-C9 -175°; C6-C8-C9-C10 -63°; C8-C9-C10-C11 -50°; C8-C9-C16-F17 165°,3.7

### CN(C)[C@H](CCCl)C(=O)O

conformer,shape,relative energy (kJ/mol)
1,C1-N2-C4-C5 -90°; N2-C4-C5-C6 63°; C4-C5-C6-Cl7 58°; N2-C4-C8-O9 162°; C4-C8-O10-H22 5°; hydrogen bond O10-H···N2 1.89 Å,0.0
2,C1-N2-C4-C5 76°; N2-C4-C5-C6 172°; C4-C5-C6-Cl7 -63°; N2-C4-C8-O9 102°; C4-C8-O10-H22 177°,1.2
3,C1-N2-C4-C5 68°; N2-C4-C5-C6 56°; C4-C5-C6-Cl7 177°; N2-C4-C8-O9 -84°; C4-C8-O10-H22 -177°,6.2
4,C1-N2-C4-C5 -166°; N2-C4-C5-C6 -75°; C4-C5-C6-Cl7 69°; N2-C4-C8-O9 -156°; C4-C8-O10-H22 -5°; hydrogen bond O10-H···N2 1.98 Å,6.3
5,C1-N2-C4-C5 -167°; N2-C4-C5-C6 169°; C4-C5-C6-Cl7 -178°; N2-C4-C8-O9 84°; C4-C8-O10-H22 177°,6.5

### C=C[C@H]([SiH3])S/C=C\c1ccc(F)cc1

conformer,shape,relative energy (kJ/mol)
1,C1-C2-C3-Si4 -115°; C2-C3-S5-C6 -59°; C3-S5-C6-C7 172°; C6-C7-C8-C9 -161°,0.0
2,C1-C2-C3-Si4 109°; C2-C3-S5-C6 -70°; C3-S5-C6-C7 -164°; C6-C7-C8-C9 -23°,2.2
3,C1-C2-C3-Si4 10°; C2-C3-S5-C6 63°; C3-S5-C6-C7 160°; C6-C7-C8-C9 -153°,4.0
4,C1-C2-C3-Si4 10°; C2-C3-S5-C6 59°; C3-S5-C6-C7 -178°; C6-C7-C8-C9 -15°,4.8

### C[C@H](O)[C@@H](O)c1ccco1

conformer,shape,relative energy (kJ/mol)
1,C1-C2-O3-H15 -167°; C1-C2-C4-O5 173°; C2-C4-O5-H17 82°; C2-C4-C6-C7 116°; hydrogen bond O3-H···O5 2.20 Å,0.0
2,C1-C2-O3-H15 173°; C1-C2-C4-O5 65°; C2-C4-O5-H17 39°; C2-C4-C6-C7 -119°; hydrogen bond O5-H···O3 2.21 Å,0.4
3,C1-C2-O3-H15 -173°; C1-C2-C4-O5 178°; C2-C4-O5-H17 -177°; C2-C4-C6-C7 -83°,1.1
4,C1-C2-O3-H15 -75°; C1-C2-C4-O5 66°; C2-C4-O5-H17 166°; C2-C4-C6-C7 -15°; hydrogen bond O3-H···O5 2.26 Å,4.5
5,C1-C2-O3-H15 -44°; C1-C2-C4-O5 177°; C2-C4-O5-H17 -38°; C2-C4-C6-C7 -93°; hydrogen bond O5-H···O3 2.15 Å,4.5